**Isomers, calculated (isolated molecules, 298.15 K)**

C9H16N2O6S2 (±0.3 kcal/mol)

isomer,enthalpy above the lowest of these (kcal/mol)
N[C@H]1[C@@H](C=O)O[C@H]2OCS[C@@]2(CCO)[C@H]1S(N)(=O)=O,0.0
N[C@H]1[C@@H](C=O)O[C@@H]2OCS[C@]2(CCO)[C@H]1S(N)(=O)=O,5.6
N[C@H]1[C@H](C=O)O[C@H]2OCS[C@@]2(CCO)[C@@H]1S(N)(=O)=O,6.8
N[C@H]1[C@H](S(N)(=O)=O)[C@@]2(CCO)SCO[C@@H]2O[C@H]1C=O,12.4

C8H13N (±0.4 kcal/mol)

isomer,enthalpy above the lowest of these (kcal/mol)
C[C@H]1CC[C@H](CC#N)C1,0.0
CC(C)[C@H]1CC[C@@H]1C#N,16.2
C#CC[C@H]1CC[C@H](N)C1,38.8
C#C[C@H]1CC[C@@H](CN)C1,41.4
C#C[C@H]1CC[C@@H]1N(C)C,66.3

C7H11NO (±0.19 kcal/mol)

isomer,enthalpy above the lowest of these (kcal/mol)
C=CC/C=C/C(=O)CN,0.0
C=CC/C=C\C(=O)CN,1.7